Distorted molecules, calculated positions (Å) and forces (kcal/mol/Å, ±0.2). Atoms in the order of the SMILES, hydrogens last

## CC/C=C/[C@@H]1C[C@H]1c1cccs1

Energy above the relaxed shape: 41.3 kcal/mol

26
positions, forces
C -0.930 -1.009 -3.754 -109.3 -34.4 -151.2
C -1.641 -1.763 -2.752 8.7 -14.6 61.5
C -0.753 -1.522 -1.572 -7.6 -12.2 29.5
C -1.132 -0.903 -0.452 2.2 -0.3 2.0
C -0.249 -0.644 0.697 -0.7 2.2 -0.4
C -0.807 -0.683 2.098 0.3 -0.6 -0.3
C -0.419 0.633 1.486 1.0 0.5 0.7
C 0.784 1.351 1.957 0.1 0.1 0.1
C 1.962 1.561 1.294 -0.2 0.1 0.8
C 2.901 2.319 2.049 0.1 0.0 -0.7
C 2.417 2.674 3.274 0.0 0.1 0.2
S 0.828 2.084 3.517 0.1 0.0 -0.2
H -1.081 0.009 -3.866 7.8 47.3 16.6
H -1.763 -1.279 -4.867 46.0 17.0 54.0
H -0.117 -1.414 -4.253 47.5 -12.7 0.3
H -1.713 -2.837 -2.941 3.1 4.2 -6.6
H -2.649 -1.414 -2.522 2.7 3.9 -5.5
H 0.276 -1.862 -1.659 -0.9 -0.2 -0.7
H -2.159 -0.558 -0.360 -0.7 -0.3 0.5
H 0.770 -0.988 0.588 0.4 -0.2 0.0
H -0.169 -1.075 2.876 -0.3 0.2 -0.3
H -1.860 -0.896 2.207 -0.1 0.0 0.1
H -1.243 1.262 1.172 -0.3 0.1 -0.2
H 2.141 1.186 0.298 0.2 -0.1 -0.3
H 3.886 2.586 1.697 -0.2 0.0 0.3
H 2.910 3.242 4.044 0.0 0.0 0.0

## C=CO[C@@H](/C=C/C)C(F)F

Energy above the relaxed shape: 10.1 kcal/mol

20
positions, forces
C -0.774 -2.323 -0.723 -13.6 -15.6 -51.3
C -1.041 -1.298 -1.572 23.7 -29.1 59.4
O -1.076 0.000 -1.235 -1.1 23.8 -7.4
C -1.055 0.349 0.119 -12.7 -43.1 31.0
C 0.304 0.409 0.760 30.4 -0.9 22.4
C 1.483 0.274 0.105 -84.5 1.7 -35.8
C 2.782 0.359 0.670 35.9 20.6 19.9
C -1.730 1.662 0.215 -49.6 18.8 20.0
F -3.066 1.568 -0.115 15.8 -6.0 -7.8
F -1.772 2.096 1.511 13.5 -4.9 -2.4
H -0.768 -3.353 -1.182 0.4 30.9 17.9
H -0.614 -2.202 0.324 2.7 -0.2 9.0
H -1.130 -1.408 -2.603 -6.9 -6.4 -34.0
H -1.717 -0.387 0.705 18.9 21.1 -16.0
H 0.315 0.571 1.885 -2.7 -4.4 -35.5
H 1.404 0.130 -0.991 2.4 -0.4 15.5
H 3.365 1.137 0.176 0.0 3.9 2.2
H 3.337 -0.531 0.504 11.9 -22.1 0.2
H 2.727 0.572 1.729 4.8 0.2 5.6
H -1.306 2.433 -0.383 10.8 12.0 -12.9

## N#CC/C=C/C=C\C=C\Cl

Energy above the relaxed shape: 86.4 kcal/mol

18
positions, forces
N 3.009 -0.145 -2.105 -51.9 -36.9 -28.4
C 2.105 -0.857 -2.398 30.6 16.0 63.1
C 0.966 -1.841 -2.343 -20.4 3.8 -21.7
C -0.281 -1.584 -1.357 255.6 211.8 14.0
C -0.080 -0.518 -0.430 -202.6 -154.1 -40.9
C -1.301 -0.355 0.434 62.8 99.5 98.8
C -1.272 0.649 1.533 35.0 -60.9 -124.3
C -0.202 1.728 1.669 9.1 -241.4 -199.1
C -0.460 2.495 2.536 -22.0 206.7 243.4
Cl 0.823 3.626 3.027 -7.6 6.0 0.1
H 1.337 -2.888 -2.261 0.5 19.4 2.3
H 0.619 -1.736 -3.382 -11.0 -11.8 3.9
H -0.908 -2.263 -1.353 -148.2 -136.0 2.3
H 0.730 0.008 -0.307 95.0 65.3 4.6
H -2.142 -1.017 0.546 1.9 -10.3 -18.1
H -2.155 0.636 2.105 -15.8 11.0 23.2
H 0.745 1.582 1.105 -22.7 14.7 11.2
H -1.247 2.520 3.334 11.7 -3.0 -34.5

## O=C[C@@H](/C=C/C(F)F)c1ccncc1

Energy above the relaxed shape: 40.9 kcal/mol

23
positions, forces
O -1.140 1.574 2.657 -11.6 17.4 14.4
C -1.583 0.889 1.771 28.3 -20.7 28.0
C -0.767 0.683 0.561 -148.8 79.4 -101.6
C 0.250 1.644 0.256 50.3 -2.0 18.9
C 1.361 1.272 -0.375 10.4 7.2 -5.4
C 2.539 2.173 -0.455 -2.4 1.7 -7.4
F 3.642 1.547 0.039 -2.3 -0.3 0.1
F 2.815 2.467 -1.756 2.5 1.5 -1.3
C -0.836 -0.625 -0.040 36.7 -48.6 17.8
C -0.131 -1.515 0.768 0.4 -25.8 -8.2
C -0.005 -2.836 0.362 1.9 -4.3 3.0
N -0.519 -3.318 -0.773 1.1 0.4 1.0
C -1.190 -2.459 -1.542 -0.4 1.2 2.4
C -1.376 -1.118 -1.222 -2.2 12.5 0.4
H -2.473 0.256 1.928 -2.2 5.8 -9.2
H -1.767 1.263 -0.276 41.7 -22.3 44.7
H 0.206 2.614 0.737 -4.3 -2.3 -0.1
H 1.466 0.310 -0.858 1.5 -2.1 3.5
H 2.410 3.109 0.085 -0.2 0.0 0.2
H 0.321 -1.186 1.695 0.1 0.2 -0.5
H 0.538 -3.544 0.976 -0.2 -0.8 -0.5
H -1.599 -2.861 -2.459 -0.3 0.8 0.3
H -1.930 -0.471 -1.888 -0.2 1.1 -0.6

## O[C@@H](/C=C\c1ccccc1)c1ccco1

Energy above the relaxed shape: 147.0 kcal/mol

27
positions, forces
O 0.558 1.794 -2.526 27.8 33.5 12.6
C 0.546 0.937 -1.334 -42.8 22.4 -25.2
C 0.011 -0.331 -1.901 -41.5 -97.8 29.4
C -0.909 -1.365 -1.273 191.5 112.2 -214.4
C -1.378 -1.124 -0.133 -196.1 59.4 283.9
C -2.836 -1.494 0.152 40.4 -25.0 -101.5
C -3.532 -1.260 1.299 -61.9 -55.4 -32.3
C -2.933 -0.659 2.319 24.8 26.4 83.5
C -1.581 -0.285 2.237 -5.7 34.8 31.5
C -0.914 -0.314 1.030 -32.0 -71.4 -39.5
C 1.943 0.761 -0.769 -261.9 248.0 -84.6
C 2.643 -0.158 -0.443 128.0 -129.9 65.9
C 3.682 0.481 0.262 114.3 37.6 18.5
C 3.471 1.871 0.111 197.8 -12.1 123.0
O 2.397 2.253 -0.319 -129.4 -68.8 -86.4
H 0.988 2.680 -2.315 -18.6 -44.1 -2.4
H -0.367 1.393 -0.751 53.6 -18.8 4.9
H 0.386 -0.571 -2.895 -4.7 3.1 2.1
H -1.184 -2.064 -1.970 -22.0 -41.4 -25.0
H -3.391 -1.937 -0.782 25.2 12.4 46.1
H -4.548 -1.774 1.458 33.6 29.3 -12.6
H -3.524 -0.561 3.245 17.1 1.7 -7.7
H -1.034 0.150 3.159 -24.9 -16.5 -40.1
H 0.079 -0.118 1.096 66.3 20.8 -3.6
H 2.401 -1.162 -0.653 2.7 -21.3 0.8
H 4.732 0.066 0.524 -50.6 15.5 -7.5
H 4.177 2.759 0.505 -31.1 -54.8 -19.7

## CC(C)CC(=O)C(=O)C[N+](=O)[O-]

Energy above the relaxed shape: 10.4 kcal/mol

23
positions, forces
C -1.980 -0.371 -0.488 0.1 -0.1 -0.4
C -0.783 0.254 -1.192 -0.4 -0.2 -0.3
C -1.113 0.582 -2.643 0.0 0.5 0.3
C 0.437 -0.684 -1.148 -0.3 -0.1 0.4
C 0.937 -0.852 0.249 4.7 6.4 -5.5
O 0.785 -1.831 0.946 0.8 2.1 1.4
C 1.733 0.314 0.851 58.8 88.2 -73.4
O 2.332 1.222 0.092 -67.0 -102.3 86.2
C 1.886 0.295 2.360 4.1 4.9 -8.3
N 0.538 0.281 2.996 -3.0 0.5 0.0
O 0.448 -0.151 4.127 1.2 0.4 -1.3
O -0.378 0.748 2.329 0.5 -0.5 0.3
H -2.833 0.306 -0.519 -0.2 0.2 0.1
H -2.269 -1.299 -0.984 0.0 -0.1 0.0
H -1.770 -0.596 0.556 0.0 0.0 0.3
H -0.517 1.181 -0.679 0.2 0.2 0.0
H -1.362 -0.327 -3.192 0.0 -0.3 -0.1
H -0.270 1.060 -3.142 0.0 0.1 0.0
H -1.969 1.253 -2.700 0.2 -0.2 0.1
H 0.170 -1.667 -1.536 -0.1 0.0 0.3
H 1.238 -0.257 -1.753 0.3 0.2 0.5
H 2.415 -0.586 2.711 -0.1 0.1 -1.0
H 2.379 1.204 2.689 0.3 0.1 0.5